## Computed enthalpies of isomers (isolated molecules, 298.15 K)

### C11H18BrNO3S2 (±0.3 kcal/mol)

isomer	ΔH relative to the lowest isomer listed (kcal/mol)
NC1(OC(=O)CO[C@@H]2CSC[C@@H]2Br)CCSCC1	1.7
NC1(OC(=O)CO[C@@H]2CSC[C@H]2Br)CCSCC1	0.0

### C15H14ClN (±0.3 kcal/mol)

isomer	ΔH relative to the lowest isomer listed (kcal/mol)
Cc1ccc([C@@H]2N[C@@H]2c2ccc(Cl)cc2)cc1	0.3
Cc1ccc([C@@H]2N[C@H]2c2ccc(Cl)cc2)cc1	0.0

### C15H18N2O3 (±0.9 kcal/mol)

isomer	ΔH relative to the lowest isomer listed (kcal/mol)
COC(=O)c1cn(CO)cc1[C@@H](C)c1cccc(C)n1	0.0
C=C[C@@]1(C(N)=O)c2cc(C(C)=O)ccc2N[C@H]1OCC	2.8
c1cc(CO[C@@H]2CCC[C@@H]3CCO[C@@H]32)c2conc2n1	57.1

### C11H11F2NO2 (±0.3 kcal/mol)

isomer	ΔH relative to the lowest isomer listed (kcal/mol)
O=C(CC(F)F)O/N=C/Cc1ccccc1	0.0
O=C(CC(F)F)O/N=C\Cc1ccccc1	0.8

### C7H10N4O4S (±0.3 kcal/mol)

isomer	ΔH relative to the lowest isomer listed (kcal/mol)
COc1cc(S(N)(=O)=O)c(/C=N\O)nc1N	2.5
COc1cc(S(N)(=O)=O)c(/C=N/O)nc1N	0.0

### C8H15NO3 (±0.5 kcal/mol)

isomer	ΔH relative to the lowest isomer listed (kcal/mol)
CC(=O)N[C@@H](O)C(=O)CC(C)C	0.0
C=C(C)[C@@](O)(CNC(C)=O)OC	19.6
CO[C@@](O)(CC1CCC1)C(N)=O	24.2

### C7H11NO4 (±0.2 kcal/mol)

isomer	ΔH relative to the lowest isomer listed (kcal/mol)
CC(=O)O[C@@H]1CC[C@H]([N+](=O)[O-])C1	1.2
CC(=O)O[C@@H]1CC[C@@H]([N+](=O)[O-])C1	0.0

### C9H17BO3 (±0.2 kcal/mol)

isomer	ΔH relative to the lowest isomer listed (kcal/mol)
C=C(CO/C=C/B(O)O)C(C)(C)C	1.2
C=C(CO/C=C\B(O)O)C(C)(C)C	0.0